# Bonds broken and formed, calculated (isolated molecules, 298.15 K, bond dissociation enthalpies in kJ/mol, from a machine-learned potential, ±2 kJ/mol)

OB(O)C=Cc1ccncc1 + bromine, BrBr → OB(O)C=CBr + Brc1ccncc1
Broken: C-C in OB(O)C=Cc1ccncc1 476.8, Br-Br in bromine, BrBr 192.5
Formed: C-Br in OB(O)C=CBr 333.2, C-Br in Brc1ccncc1 339.1
ΔH = 669.3 - 672.3 = -3.0 kJ/mol